# Effects of one substituent (computed, gas phase)

## Length of the C=N bond

substituent: molecule | length of the C=N bond (Å)
H: CC#CCC(=N)OC | 1.265
phenyl: CC#CCC(=N)OCc1ccccc1 | 1.265
isopropenyl: C=C(C)COC(=N)CC#CC | 1.265
hydroxymethyl: CC#CCC(=N)OCCO | 1.268
2-hydroxyethyl: CC#CCC(=N)OCCCO | 1.269

## Length of the C=O bond

substituent: molecule | length of the C=O bond (Å)
trifluoromethyl: O=C(CC(F)(F)F)c1cccc(Cl)c1 | 1.209
ethynyl: C#CCC(=O)c1cccc(Cl)c1 | 1.211
cyclopropyl: O=C(CC1CC1)c1cccc(Cl)c1 | 1.213
isopropyl: CC(C)CC(=O)c1cccc(Cl)c1 | 1.214
methylthio: CSCC(=O)c1cccc(Cl)c1 | 1.216

fluoro: CC(=O)SCF | 1.201
ethynyl: C#CCSC(C)=O | 1.204
methylthio: CSCSC(C)=O | 1.206
4-aminophenyl: CC(=O)SCc1ccc(N)cc1 | 1.208
trimethylsilyl: CC(=O)SC[Si](C)(C)C | 1.208